# Bond dissociation enthalpy by substituent, computed (isolated molecules, 298.15 K, machine-learned potential, ±0.5 kcal/mol)

substituent	molecule	product	bond dissociation enthalpy (kcal/mol)
trimethylsilyl	CP(C)c1cccc([Si](C)(C)C)c1	CP(C)c1[c]c([Si](C)(C)C)ccc1 + [H]	109.3
vinyl	C=Cc1cccc(P(C)C)c1	C=Cc1[c]c(P(C)C)ccc1 + [H]	110.8
ethyl	CCc1cccc(P(C)C)c1	CCc1[c]c(P(C)C)ccc1 + [H]	111.2
methyl	Cc1cccc(P(C)C)c1	Cc1[c]c(P(C)C)ccc1 + [H]	111.2
H	CP(C)c1ccccc1 (dimethylphosphinobenzene)	CP(C)c1[c]cccc1 + [H]	111.3
allyl	C=CCc1cccc(P(C)C)c1	C=CCc1[c]c(P(C)C)ccc1 + [H]	111.4
ethynyl	C#Cc1cccc(P(C)C)c1	C#Cc1[c]c(P(C)C)ccc1 + [H]	112.6

substituent	molecule	product	bond dissociation enthalpy (kcal/mol)
4-methylphenyl	Cc1ccc(COS(=O)(=O)c2ccccc2)cc1	Cc1ccc(COS(=O)(=O)c2c[c]ccc2)cc1 + [H]	113.2
phenyl	O=S(=O)(OCc1ccccc1)c1ccccc1	O=S(=O)(OCc1ccccc1)c1c[c]ccc1 + [H]	113.2
4-chlorophenyl	O=S(=O)(OCc1ccc(Cl)cc1)c1ccccc1	O=S(=O)(OCc1ccc(Cl)cc1)c1c[c]ccc1 + [H]	113.2
trimethylsilyl	C[Si](C)(C)COS(=O)(=O)c1ccccc1	C[Si](C)(C)COS(=O)(=O)c1c[c]ccc1 + [H]	113.2
4-pyridyl	O=S(=O)(OCc1ccncc1)c1ccccc1	O=S(=O)(OCc1ccncc1)c1c[c]ccc1 + [H]	113.3
methylthio	CSCOS(=O)(=O)c1ccccc1	CSCOS(=O)(=O)c1c[c]ccc1 + [H]	113.3
ethyl	CCCOS(=O)(=O)c1ccccc1	CCCOS(=O)(=O)c1c[c]ccc1 + [H]	113.3
vinyl	C=CCOS(=O)(=O)c1ccccc1	C=CCOS(=O)(=O)c1c[c]ccc1 + [H]	113.3
2-oxopropyl	CC(=O)CCOS(=O)(=O)c1ccccc1	CC(=O)CCOS(=O)(=O)c1c[c]ccc1 + [H]	113.4
chloro	O=S(=O)(OCCl)c1ccccc1	O=S(=O)(OCCl)c1c[c]ccc1 + [H]	113.5
hydroxymethyl	O=S(=O)(OCCO)c1ccccc1	O=S(=O)(OCCO)c1c[c]ccc1 + [H]	113.5
trifluoromethoxy	O=S(=O)(OCOC(F)(F)F)c1ccccc1	O=S(=O)(OCOC(F)(F)F)c1c[c]ccc1 + [H]	113.5

substituent	molecule	product	bond dissociation enthalpy (kcal/mol)
vinyl	C=CCNC(=O)CC(C)(C)C	C=CC[NH] + CC(C)(C)C[C]=O	96.3
methylthio	CSCNC(=O)CC(C)(C)C	CSC[NH] + CC(C)(C)C[C]=O	96.4
mercapto	CC(C)(C)CC(=O)NCS	CC(C)(C)C[C]=O + [NH]CS	96.4
isopropyl	CC(C)CNC(=O)CC(C)(C)C	CC(C)C[NH] + CC(C)(C)C[C]=O	96.5
dimethylamino	CN(C)CNC(=O)CC(C)(C)C	CN(C)C[NH] + CC(C)(C)C[C]=O	96.6
methylsulfinyl	CS(=O)CNC(=O)CC(C)(C)C	CS(=O)C[NH] + CC(C)(C)C[C]=O	96.6
formyl	CC(C)(C)CC(=O)NCC=O	CC(C)(C)C[C]=O + [NH]CC=O	97.1
trifluoromethyl	CC(C)(C)CC(=O)NCC(F)(F)F	CC(C)(C)C[C]=O + [NH]CC(F)(F)F	97.2
phenyl	CC(C)(C)CC(=O)NCc1ccccc1	CC(C)(C)C[C]=O + [NH]Cc1ccccc1	97.2
benzyl	CC(C)(C)CC(=O)NCCc1ccccc1	CC(C)(C)C[C]=O + [NH]CCc1ccccc1	97.4
methylsulfonyl	CC(C)(C)CC(=O)NCS(C)(=O)=O	CC(C)(C)C[C]=O + CS(=O)(=O)C[NH]	98.1
acetamido	CC(=O)NCNC(=O)CC(C)(C)C	CC(=O)NC[NH] + CC(C)(C)C[C]=O	99.3